## Conformers, calculated (isolated molecules, atoms numbered as in the SMILES, hydrogens last, ±0.004 eV)

### CSc1[nH]nnc1[C@](N)(OC[C@@H](O)C=O)n1nc(C(N)=O)nc1Cl

conformer	shape	relative energy (eV)
1	C1-S2-C3-N4 67°; N6-C7-C8-N9 38°; C7-C8-N9-H29 -45°; C7-C8-O10-C11 -27°; C8-O10-C11-C12 -86°; hydrogen bond O13-H···O15 1.97 Å	0.000
2	C1-S2-C3-N4 -118°; N6-C7-C8-N9 105°; C7-C8-N9-H29 -65°; C7-C8-O10-C11 105°; C8-O10-C11-C12 -72°; hydrogen bond N9-H···O13 2.01 Å; hydrogen bond O13-H···O15 2.02 Å	0.074
3	C1-S2-C3-N4 -71°; N6-C7-C8-N9 2°; C7-C8-N9-H29 -12°; C7-C8-O10-C11 60°; C8-O10-C11-C12 150°; hydrogen bond N9-H···N6 2.14 Å; hydrogen bond N9-H···O15 2.22 Å	0.089
4	C1-S2-C3-N4 -105°; N6-C7-C8-N9 114°; C7-C8-N9-H29 178°; C7-C8-O10-C11 -70°; C8-O10-C11-C12 161°; hydrogen bond O13-H···O15 2.02 Å	0.113
5	C1-S2-C3-N4 -5°; N6-C7-C8-N9 104°; C7-C8-N9-H29 153°; C7-C8-O10-C11 106°; C8-O10-C11-C12 -85°; hydrogen bond O13-H···O15 2.01 Å	0.174

### CN(CCl)C(=O)CN

conformer	shape	relative energy (eV)
1	C1-N2-C3-Cl4 -75°; C1-N2-C5-O6 -10°; N2-C5-C7-N8 179°; C5-C7-N8-H16 -51°	0.000
2	C1-N2-C3-Cl4 -80°; C1-N2-C5-O6 -8°; N2-C5-C7-N8 66°; C5-C7-N8-H16 -180°	0.041
3	C1-N2-C3-Cl4 -70°; C1-N2-C5-O6 170°; N2-C5-C7-N8 -67°; C5-C7-N8-H16 -180°	0.093

17
CN(CCl)C(=O)CN conformer 1, 0.000 eV
C -1.3906 0.5567 1.6279
N -0.5655 -0.1617 0.6686
C 0.2068 -1.2313 1.1680
Cl 1.6752 -0.6792 2.0984
C -0.2297 0.4858 -0.5045
O -0.7439 1.5417 -0.8114
C 0.7820 -0.2016 -1.4212
N 1.0633 0.5285 -2.6362
H -1.9377 -0.1649 2.2305
H -0.7788 1.1802 2.2810
H -2.0843 1.1873 1.0849
H 0.5867 -1.8649 0.3784
H -0.3710 -1.8137 1.8763
H 1.7123 -0.3553 -0.8726
H 0.4012 -1.1920 -1.6801
H 0.1899 0.7667 -3.0887
H 1.4839 1.4178 -2.3993

17
CN(CCl)C(=O)CN conformer 2, 0.041 eV
C -2.1647 -0.5989 -0.0213
N -0.7928 -0.1346 0.0958
C -0.5666 0.9962 0.9105
Cl -0.9723 2.5635 0.0693
C 0.1512 -0.6033 -0.7868
O -0.0907 -1.5018 -1.5711
C 1.5335 0.0292 -0.7387
N 2.2039 -0.2797 0.5262
H -2.5278 -0.9251 0.9520
H -2.8016 0.2051 -0.3914
H -2.1864 -1.4284 -0.7180
H 0.4689 1.0644 1.2134
H -1.2213 0.9679 1.7743
H 1.4424 1.1126 -0.8279
H 2.0488 -0.3453 -1.6232
H 3.1164 0.1553 0.5418
H 2.3591 -1.2771 0.5950

17
CN(CCl)C(=O)CN conformer 3, 0.093 eV
C 0.8315 -0.9553 0.8475
N -0.3787 -0.1688 0.6723
C -1.3900 -0.3064 1.6540
Cl -2.1947 -1.9308 1.5818
C -0.7356 0.3903 -0.5321
O -1.8326 0.8851 -0.7155
C 0.3139 0.4078 -1.6297
N 1.4217 1.2899 -1.2612
H 1.6512 -0.4814 0.3193
H 0.6928 -1.9821 0.5061
H 1.0733 -0.9785 1.9080
H -2.1681 0.4252 1.4846
H -0.9682 -0.2398 2.6505
H -0.2188 0.7050 -2.5332
H 0.7079 -0.5980 -1.7800
H 2.1118 1.2987 -2.0000
H 1.0826 2.2392 -1.1723

### C[C@H](N)CCBr

conformer	shape	relative energy (eV)
1	C1-C2-N3-H11 -50°; C1-C2-C4-C5 -172°; C2-C4-C5-Br6 70°	0.000
2	C1-C2-N3-H11 -57°; C1-C2-C4-C5 -175°; C2-C4-C5-Br6 178°	0.021
3	C1-C2-N3-H11 176°; C1-C2-C4-C5 -62°; C2-C4-C5-Br6 -63°	0.031
4	C1-C2-N3-H11 53°; C1-C2-C4-C5 59°; C2-C4-C5-Br6 176°	0.045
5	C1-C2-N3-H11 60°; C1-C2-C4-C5 -63°; C2-C4-C5-Br6 -174°	0.058

16
C[C@H](N)CCBr conformer 1, 0.000 eV
C 1.7614 0.6233 -0.2423
C 0.4614 0.0878 0.3435
N 0.5352 -1.3095 0.7746
C -0.6760 0.2241 -0.6609
C -2.0349 -0.1136 -0.0915
Br -2.6170 1.2312 1.2004
H 2.0228 0.0771 -1.1512
H 2.5809 0.5104 0.4668
H 1.6736 1.6799 -0.4964
H 0.2036 0.6747 1.2274
H 0.9296 -1.8763 0.0321
H 1.1592 -1.3998 1.5654
H -0.4862 -0.4649 -1.4926
H -0.6882 1.2325 -1.0768
H -2.8092 -0.1253 -0.8506
H -2.0162 -1.0516 0.4521

16
C[C@H](N)CCBr conformer 2, 0.021 eV
C 0.4264 1.8597 0.0895
C 0.3427 0.3720 0.4080
N 1.5757 -0.3634 0.1201
C -0.8103 -0.2769 -0.3519
C -0.9965 -1.7249 0.0406
Br -2.5089 -2.5118 -0.9040
H 1.2452 2.3233 0.6396
H 0.6076 2.0073 -0.9766
H -0.4969 2.3769 0.3521
H 0.1542 0.2534 1.4788
H 1.8226 -0.2409 -0.8557
H 2.3429 0.0200 0.6568
H -1.7294 0.2774 -0.1582
H -0.6177 -0.2092 -1.4261
H -1.2232 -1.8328 1.0970
H -0.1344 -2.3302 -0.2099

16
C[C@H](N)CCBr conformer 3, 0.031 eV
C 0.2992 1.5021 -0.3962
C -0.5646 0.3686 0.1269
N -1.2137 0.8105 1.3639
C 0.2534 -0.8711 0.4640
C 0.9975 -1.4967 -0.6936
Br -0.2107 -2.1610 -2.0768
H -0.3037 2.3972 -0.5526
H 1.0819 1.7430 0.3237
H 0.7570 1.2471 -1.3509
H -1.2892 0.0993 -0.6494
H -1.8531 0.0994 1.6960
H -1.7700 1.6370 1.1868
H 0.9918 -0.5915 1.2215
H -0.3990 -1.6223 0.9144
H 1.5672 -2.3643 -0.3796
H 1.6561 -0.7974 -1.1980

16
C[C@H](N)CCBr conformer 4, 0.045 eV
C -1.0514 1.2718 -0.1574
C -0.6284 -0.1302 -0.5622
N -1.2532 -1.0913 0.3491
C 0.8877 -0.3296 -0.5320
C 1.4937 -0.0750 0.8312
Br 3.3989 -0.4860 0.8154
H -2.1266 1.3956 -0.2892
H -0.8215 1.4593 0.8905
H -0.5505 2.0216 -0.7687
H -0.9406 -0.2864 -1.6025
H -2.2536 -0.9446 0.3814
H -1.1074 -2.0377 0.0211
H 1.1141 -1.3546 -0.8333
H 1.3528 0.3262 -1.2693
H 1.0543 -0.7047 1.5953
H 1.4317 0.9655 1.1305

### FC(F)[C@@H]1C=C[C@@H](Oc2ccccc2)C=C1

conformer	shape	relative energy (eV)
1	F1-C2-C4-C5 -59°; C6-C7-O8-C9 -159°; C7-O8-C9-C10 180°	0.000
2	F1-C2-C4-C5 67°; C6-C7-O8-C9 -160°; C7-O8-C9-C10 -178°	0.044
3	F1-C2-C4-C5 -176°; C6-C7-O8-C9 65°; C7-O8-C9-C10 180°	0.052
4	F1-C2-C4-C5 -177°; C6-C7-O8-C9 70°; C7-O8-C9-C10 -9°	0.054
5	F1-C2-C4-C5 -59°; C6-C7-O8-C9 66°; C7-O8-C9-C10 178°	0.093

### CC#C[C@H](O)CCOC

conformer	shape	relative energy (eV)
1	C3-C4-O5-H14 -77°; C3-C4-C6-C7 54°; C4-C6-C7-O8 59°; C6-C7-O8-C9 -176°; hydrogen bond O5-H···O8 1.97 Å	0.000
2	C3-C4-O5-H14 -165°; C3-C4-C6-C7 -168°; C4-C6-C7-O8 -61°; C6-C7-O8-C9 179°; hydrogen bond O5-H···O8 1.95 Å	0.054
3	C3-C4-O5-H14 -72°; C3-C4-C6-C7 58°; C4-C6-C7-O8 59°; C6-C7-O8-C9 76°; hydrogen bond O5-H···O8 2.02 Å	0.054
4	C3-C4-O5-H14 50°; C3-C4-C6-C7 -62°; C4-C6-C7-O8 -62°; C6-C7-O8-C9 180°	0.068
5	C3-C4-O5-H14 -170°; C3-C4-C6-C7 -173°; C4-C6-C7-O8 -61°; C6-C7-O8-C9 -77°; hydrogen bond O5-H···O8 1.97 Å	0.095

### C[C@H]1C[C@H]2S[C@H](B(O)O)C[C@H]12

conformer	shape	relative energy (eV)
1	S5-C6-B7-O8 170°; C6-B7-O8-H20 178°; C6-B7-O9-H21 4°	0.000
2	S5-C6-B7-O8 169°; C6-B7-O8-H20 -3°; C6-B7-O9-H21 5°	0.113
3	S5-C6-B7-O8 -92°; C6-B7-O8-H20 175°; C6-B7-O9-H21 -174°	0.217